## Bonds broken and formed (calculated, gas phase, 298.15 K, bond dissociation enthalpies in kcal/mol, machine-learned potential, ±0.5 kcal/mol)

NCc1ncns1 + ClCl → Clc1ncns1 + NCCl; broken C-C in NCc1ncns1 97.9, Cl-Cl in ClCl 57.8; formed C-Cl in Clc1ncns1 93.9, C-Cl in NCCl 81.9; ΔH 155.7 - 175.8 = -20.1 kcal/mol

CC(=O)c1nc(-c2ccccc2)co1 + S → CS + O=Cc1nc(-c2ccccc2)co1; broken C-C in CC(=O)c1nc(-c2ccccc2)co1 89.2, S-H in S 90.9; formed C-S in CS 74.4, C-H in O=Cc1nc(-c2ccccc2)co1 93.2; ΔH 180.1 - 167.6 = 12.5 kcal/mol